# Calculated bond lengths and angles (gas phase, atoms numbered as in the SMILES, hydrogens last)

## C/N=C(/CBr)CC#N

bond: length (Å)
C1-N2: 1.456
N2=C3: 1.268
C3-C4: 1.494
C4-Br5: 1.952
C3-C6: 1.523
C6-C7: 1.463
C7#N8: 1.156

angle: value (degrees)
C1-N2-C3: 118.8
N2-C3-C4: 117.9
N2-C3-C6: 125.4
C4-C3-C6: 116.7
C3-C4-Br5: 110.0
C3-C6-C7: 110.8
C6-C7-N8: 178.7

## FNC(=S)N[SiH3]

bond: length (Å)
F1-N2: 1.417
N2-C3: 1.393
C3=S4: 1.648
C3-N5: 1.339
N5-Si6: 1.760

angle: value (degrees)
F1-N2-C3: 111.8
N2-C3-S4: 118.1
N2-C3-N5: 116.9
S4-C3-N5: 124.9
C3-N5-Si6: 120.9

## C=C[C@H](OC(C)=N)C(F)(F)F

bond: length (Å)
C1=C2: 1.328
C2-C3: 1.499
C3-O4: 1.415
O4-C5: 1.358
C5-C6: 1.495
C5=N7: 1.265
C3-C8: 1.520
C8-F9: 1.331
C8-F10: 1.339
C8-F11: 1.334

angle: value (degrees)
C1-C2-C3: 123.9
C2-C3-O4: 112.7
C2-C3-C8: 111.5
O4-C3-C8: 105.6
C3-O4-C5: 116.7
O4-C5-C6: 109.6
O4-C5-N7: 121.0
C6-C5-N7: 129.4
C3-C8-F9: 112.6
C3-C8-F10: 109.7
C3-C8-F11: 111.2
F9-C8-F10: 107.8
F9-C8-F11: 107.7
F10-C8-F11: 107.6

## CC(=O)ON(C(=O)O)c1ccncc1

bond: length (Å)
C1-C2: 1.493
C2=O3: 1.190
C2-O4: 1.392
O4-N5: 1.386
N5-C6: 1.375
C6=O7: 1.204
C6-O8: 1.344
N5-C9: 1.406
C9:C10: 1.395
C10:C11: 1.388
C11:N12: 1.335
N12:C13: 1.333
C13:C14: 1.387
C14:C9: 1.394

angle: value (degrees)
C1-C2-O3: 128.6
C1-C2-O4: 108.6
O3-C2-O4: 122.8
C2-O4-N5: 112.4
O4-N5-C6: 116.4
O4-N5-C9: 115.6
C6-N5-C9: 127.3
N5-C6-O7: 124.8
N5-C6-O8: 111.0
O7-C6-O8: 124.2
N5-C9-C10: 122.8
N5-C9-C14: 119.1
C10-C9-C14: 118.2
C9-C10-C11: 117.8